**Computed conformers (gas phase, atoms numbered as in the SMILES, hydrogens last, ±0.1 kcal/mol)**

CCOCC(=O)OB(O)c1nsnc1/N=N/c1nc(C#CCl)no1

conformer,shape,energy above the lowest (kcal/mol)
1,C1-C2-O3-C4 177°; C2-O3-C4-C5 180°; O3-C4-C5-O6 -173°; C4-C5-O7-B8 -160°; C5-O7-B8-O9 -14°; hydrogen bond O9-H···O6 1.92 Å,0.00
2,C1-C2-O3-C4 -85°; C2-O3-C4-C5 -87°; O3-C4-C5-O6 -167°; C4-C5-O7-B8 -162°; C5-O7-B8-O9 -9°; hydrogen bond O9-H···O6 1.93 Å,0.73
3,C1-C2-O3-C4 170°; C2-O3-C4-C5 78°; O3-C4-C5-O6 -158°; C4-C5-O7-B8 29°; C5-O7-B8-O9 51°; hydrogen bond O9-H···N15 2.10 Å,2.06
4,C1-C2-O3-C4 179°; C2-O3-C4-C5 -83°; O3-C4-C5-O6 28°; C4-C5-O7-B8 142°; C5-O7-B8-O9 -177°,2.76
5,C1-C2-O3-C4 -173°; C2-O3-C4-C5 175°; O3-C4-C5-O6 -176°; C4-C5-O7-B8 -154°; C5-O7-B8-O9 -161°,4.67

CCOCC(=O)OB(O)c1nsnc1/N=N\c1nc(C#CCl)no1

conformer,shape,energy above the lowest (kcal/mol)
1,C1-C2-O3-C4 167°; C2-O3-C4-C5 72°; O3-C4-C5-O6 -165°; C4-C5-O7-B8 180°; C5-O7-B8-O9 -1°; hydrogen bond O9-H···O6 1.89 Å,0.00
2,C1-C2-O3-C4 176°; C2-O3-C4-C5 -72°; O3-C4-C5-O6 167°; C4-C5-O7-B8 -180°; C5-O7-B8-O9 2°; hydrogen bond O9-H···O6 1.89 Å,1.64
3,C1-C2-O3-C4 175°; C2-O3-C4-C5 75°; O3-C4-C5-O6 -2°; C4-C5-O7-B8 152°; C5-O7-B8-O9 157°,2.88
4,C1-C2-O3-C4 68°; C2-O3-C4-C5 -88°; O3-C4-C5-O6 151°; C4-C5-O7-B8 -152°; C5-O7-B8-O9 -158°,6.64

CNN[C@@]1(F)OC[C@@H]2C[C@H](Cl)CC[C@@H](NO)S[C@@]21B(O)O

conformer,shape,energy above the lowest (kcal/mol)
1,C1-N2-N3-C4 96°; N2-N3-C4-F5 -170°; C13-C14-N15-O16 -144°; C14-N15-O16-H39 -110°; S17-C18-B19-O20 145°; hydrogen bond O16-H···O21 1.93 Å,0.00
2,C1-N2-N3-C4 -161°; N2-N3-C4-F5 -58°; C13-C14-N15-O16 -63°; C14-N15-O16-H39 -124°; S17-C18-B19-O20 -16°,6.65
3,C1-N2-N3-C4 142°; N2-N3-C4-F5 47°; C13-C14-N15-O16 68°; C14-N15-O16-H39 59°; S17-C18-B19-O20 21°; hydrogen bond O21-H···O6 1.99 Å,7.06
4,C1-N2-N3-C4 -96°; N2-N3-C4-F5 -54°; C13-C14-N15-O16 -171°; C14-N15-O16-H39 44°; S17-C18-B19-O20 32°; hydrogen bond O21-H···O6 2.07 Å,8.21
5,C1-N2-N3-C4 -127°; N2-N3-C4-F5 69°; C13-C14-N15-O16 -52°; C14-N15-O16-H39 -124°; S17-C18-B19-O20 148°,10.59

CNN[C@@]1(F)OC[C@@H]2C[C@H](Cl)CC[C@@H](NO)S[C@]21B(O)O

conformer,shape,energy above the lowest (kcal/mol)
1,C1-N2-N3-C4 -99°; N2-N3-C4-F5 51°; C13-C14-N15-O16 -59°; C14-N15-O16-H39 -121°; S17-C18-B19-O20 58°,0.00
2,C1-N2-N3-C4 -160°; N2-N3-C4-F5 -166°; C13-C14-N15-O16 -178°; C14-N15-O16-H39 121°; S17-C18-B19-O20 9°; hydrogen bond O20-H···O16 2.24 Å,0.11
3,C1-N2-N3-C4 -100°; N2-N3-C4-F5 51°; C13-C14-N15-O16 -168°; C14-N15-O16-H39 40°; S17-C18-B19-O20 55°,2.70
4,C1-N2-N3-C4 -97°; N2-N3-C4-F5 -60°; C13-C14-N15-O16 -67°; C14-N15-O16-H39 129°; S17-C18-B19-O20 26°,3.13
5,C1-N2-N3-C4 153°; N2-N3-C4-F5 62°; C13-C14-N15-O16 -67°; C14-N15-O16-H39 130°; S17-C18-B19-O20 43°,7.90